# Tautomers (computed, gas phase, 298.15 K, ±2 kJ/mol)

tautomer A: tautomer B; ΔH (A to B) (kJ/mol); ΔG (A to B) (kJ/mol); B at equilibrium (%)
COC1CC(=O)N(N(C)C)C1: COC1C=C(O)N(N(C)C)C1; 89.4; 92.8; <1